# Electron affinities of radicals, calculated (gas phase, 298.15 K, machine-learned potential, ±0.02 eV)

| radical | anion | electron affinity (eV) |
| --- | --- | --- |
| [NH]NC1C(Cl)CSC1Br | [NH-]NC1C(Cl)CSC1Br | 0.820 |
| N[N]C1C(Cl)CSC1Br | N[N-]C1C(Cl)CSC1Br | 1.157 |
| O=C[C]1CC(C2CC2)CO1 | O=C[C-]1CC(C2CC2)CO1 | 1.167 |
| CO[CH]C(=O)OCN | CO[CH-]C(=O)OCN | 1.530 |
| C#CCOC(=O)[C](O)Cl | C#CCOC(=O)[C-](O)Cl | 1.619 |
| O=C(O)[C](Cc1ccccc1)NC(F)F | O=C(O)[C-](Cc1ccccc1)NC(F)F | 1.776 |
| C#C[C](N)C(=O)OCCl | C#C[C-](N)C(=O)OCCl | 1.792 |
| CC(CS(C)(=O)=O)OC(=O)CC[NH] | CC(CS(C)(=O)=O)OC(=O)CC[NH-] | 1.797 |
| C#CC([NH])C(=O)OCCl | C#CC([NH-])C(=O)OCCl | 1.821 |
| [CH2]C(=O)Nc1nc(Br)co1 | [CH2-]C(=O)Nc1nc(Br)co1 | 2.273 |
| CC(CS(C)(=O)=O)OC(=O)[CH]CN | CC(CS(C)(=O)=O)OC(=O)[CH-]CN | 2.395 |
| [CH2]S(=O)(=O)CC(C)OC(=O)CCN | [CH2-]S(=O)(=O)CC(C)OC(=O)CCN | 2.482 |
| CC(=O)[N]c1nc(Br)co1 | CC(=O)[N-]c1nc(Br)co1 | 3.044 |
| O=C(O)C(Cc1ccccc1)[N]C(F)F | O=C(O)C(Cc1ccccc1)[N-]C(F)F | 3.402 |
| BCCC([O])=O | BCCC(=O)[O-] | 3.500 |
| [C]#CC(N)C(=O)OCCl | [C-]#CC(N)C(=O)OCCl | 3.557 |
| [C]#CCOC(=O)C(O)Cl | [C-]#CCOC(=O)C(O)Cl | 3.662 |
| [O]C(=O)C(Cc1ccccc1)NC(F)F | O=C([O-])C(Cc1ccccc1)NC(F)F | 4.093 |